# Computed electron affinities of radicals (isolated molecules, 298.15 K, ±0.02 eV)

radical: anion | electron affinity (eV)
C=CC1C[C]1C(C)=O: C=CC1C[C-]1C(C)=O | 1.922
[CH2]C(=O)C1CC1C=C: C=CC1CC1C([CH2-])=O | 1.972